# Calculated tautomeric equilibria (gas phase, 298.15 K, ±0.016 eV)

tautomer A	tautomer B	ΔH (A to B) (eV)	ΔG (A to B) (eV)
CS(=O)(=O)C=C(S)Br	CS(=O)(=O)CC(=S)Br	-0.110	-0.115
CC(O)=C(O)CCO	CC(=O)C(O)CCO	-0.533	-0.527
CC(O)C(O)=CCO	CC(=O)C(O)CCO	-0.543	-0.552
CC(O)C(=O)CCO	CC(=O)C(O)CCO	-0.012	-0.019
C=C(O)C(O)CCO	CC(=O)C(O)CCO	-0.564	-0.598
CC(C)(C)N=C(O)O	CC(C)(C)NC(=O)O	-0.907	-0.921
OC1=NC(S)C(O)=N1	O=C1NC(=O)C(S)N1	-1.190	-1.206
O=c1[nH]c(O)c(S)[nH]1	O=C1NC(=O)C(S)N1	-0.758	-0.736
O=C1N=C(O)NC1S	O=C1NC(=O)C(S)N1	-0.752	-0.758
O=C1NC(O)=NC1S	O=C1NC(=O)C(S)N1	-0.662	-0.666
COCCC=[N+]([O-])O	COCCC[N+](=O)[O-]	-0.518	-0.508
S=C1N=C(S)CS1	Sc1csc(S)n1	-0.181	-0.236
S=C1CSC(S)=N1	Sc1csc(S)n1	-0.248	-0.292
S=C1CSC(=S)N1	Sc1csc(S)n1	0.298	0.237
S=c1[nH]c(S)cs1	Sc1csc(S)n1	0.098	0.046